Proton affinities (calculated, gas phase, 298.15 K, ±0.5 kcal/mol)

**CC(=O)OC=C(C)O**

ion formed: atom | proton affinity (kcal/mol)
- CC(=[OH+])OC=C(C)O: O | 197.6
- CC(=O)[OH+]C=C(C)O: O | 182.1

**C=CNC(C=C)CC#N**

- C=C[NH2+]C(C=C)CC#N: N | 212.5
- C=CNC(C=C)CC#[NH+]: N | 194.3

**CC(C)(C)C1C=CC=CC1=O**

- CC(C)(C)C1C=CC=CC1=[OH+]: O | 212.2

**C=CC(=O)OCP(C)C**

- C=CC(=O)OC[PH+](C)C: P | 226.6
- C=CC(=[OH+])OCP(C)C: O | 205.2
- C=CC(=O)[OH+]CP(C)C: O | 181.9